Relaxed molecules: computed positions (Å); atoms in no particular order

atom x y z
H1 -2.698 -0.075 -0.293
C2 0.567 0.170 -0.351
H3 -2.290 1.097 0.980
C4 1.770 -0.654 0.025
F5 1.586 -1.951 -0.214
F6 2.095 -0.511 1.309
H7 0.798 1.222 -0.186
F8 2.830 -0.264 -0.698
C9 -1.932 0.605 0.077
H10 0.386 0.056 -1.419
C11 -0.687 -0.194 0.412
F12 -1.676 1.561 -0.885
O13 -0.751 -1.061 1.245

SMILES: O=C(CF)CC(F)(F)F

atom x y z
H1 -0.295 3.215 -0.990
C2 -0.751 1.309 -2.017
O3 1.193 -0.418 -0.704
O4 -1.181 -0.459 1.801
H5 1.904 -1.994 0.234
H6 -1.708 1.654 -2.375
C7 -0.209 -0.828 1.163
O8 1.731 -2.558 0.999
O9 0.201 -2.747 2.763
C10 0.192 -0.055 -0.101
H11 -1.492 1.295 0.103
B12 0.643 -2.120 1.652
C13 -0.641 1.076 -0.520
H14 1.150 2.122 -1.277
H15 -0.580 -2.309 3.111
C16 0.079 2.226 -1.204
H17 -0.236 0.591 -2.636

SMILES: O=C(B(O)O)C(=O)C1CC1